Proton affinities of C[Si](C)(C)C=CC(=O)CC(=O)O, calculated (gas phase, 298.15 K, from a machine-learned potential, ±2 kJ/mol)

| ion formed | atom | proton affinity (kJ/mol) |
| --- | --- | --- |
| C[Si](C)(C)C=CC(=[OH+])CC(=O)O | O | 889.7 |